**Computed bond dissociation enthalpies (isolated molecules, 298.15 K, machine-learned potential, ±0.02 eV)**

[N-]=[N+]=NCc1cccs1

{"bond": "C-N", "radicals_formed": "[N]=[N+]=[N-] + [CH2]c1cccs1", "bond_dissociation_enthalpy_ev": 2.463}
{"bond": "C-H", "radicals_formed": "[N-]=[N+]=N[CH]c1cccs1 + [H]", "bond_dissociation_enthalpy_ev": 3.481}
{"bond": "C-C", "radicals_formed": "[CH2]N=[N+]=[N-] + [c]1cccs1", "bond_dissociation_enthalpy_ev": 4.292}
{"bond": "C-H", "radicals_formed": "[N-]=[N+]=NCc1[c]ccs1 + [H]", "bond_dissociation_enthalpy_ev": 5.017}
{"bond": "C-H", "radicals_formed": "[N-]=[N+]=NCc1c[c]cs1 + [H]", "bond_dissociation_enthalpy_ev": 5.021}
{"bond": "C-H", "radicals_formed": "[N-]=[N+]=NCc1cc[c]s1 + [H]", "bond_dissociation_enthalpy_ev": 5.105}

C#CCNC(=O)NC

{"bond": "C-N", "radicals_formed": "C#C[CH2] + CNC([NH])=O", "bond_dissociation_enthalpy_ev": 3.325}
{"bond": "C-H", "radicals_formed": "C#C[CH]NC(=O)NC + [H]", "bond_dissociation_enthalpy_ev": 3.555}
{"bond": "C-N", "radicals_formed": "C#CCNC([NH])=O + [CH3]", "bond_dissociation_enthalpy_ev": 3.881}
{"bond": "C-N", "radicals_formed": "C#CC[NH] + CN[C]=O", "bond_dissociation_enthalpy_ev": 4.056}
{"bond": "C-H", "radicals_formed": "C#CCNC(=O)N[CH2] + [H]", "bond_dissociation_enthalpy_ev": 4.061}
{"bond": "C-N", "radicals_formed": "C#CCN[C]=O + C[NH]", "bond_dissociation_enthalpy_ev": 4.070}
{"bond": "N-H", "radicals_formed": "C#CCNC(=O)[N]C + [H]", "bond_dissociation_enthalpy_ev": 4.391}
{"bond": "N-H", "radicals_formed": "C#CC[N]C(=O)NC + [H]", "bond_dissociation_enthalpy_ev": 4.405}
{"bond": "C-C", "radicals_formed": "[C]#C + [CH2]NC(=O)NC", "bond_dissociation_enthalpy_ev": 5.035}
{"bond": "C-H", "radicals_formed": "[C]#CCNC(=O)NC + [H]", "bond_dissociation_enthalpy_ev": 5.766}

C#CCNC(=O)NCN

{"bond": "C-N", "radicals_formed": "C#C[CH2] + [NH]C(=O)NCN", "bond_dissociation_enthalpy_ev": 3.346}
{"bond": "C-H", "radicals_formed": "C#C[CH]NC(=O)NCN + [H]", "bond_dissociation_enthalpy_ev": 3.551}
{"bond": "C-N", "radicals_formed": "C#CCNC(=O)N[CH2] + [NH2]", "bond_dissociation_enthalpy_ev": 3.616}
{"bond": "C-N", "radicals_formed": "C#CCNC([NH])=O + [CH2]N", "bond_dissociation_enthalpy_ev": 3.803}
{"bond": "C-H", "radicals_formed": "C#CCNC(=O)N[CH]N + [H]", "bond_dissociation_enthalpy_ev": 3.998}
{"bond": "C-N", "radicals_formed": "C#CC[NH] + NCN[C]=O", "bond_dissociation_enthalpy_ev": 4.079}
{"bond": "C-N", "radicals_formed": "C#CCN[C]=O + [NH]CN", "bond_dissociation_enthalpy_ev": 4.109}
{"bond": "N-H", "radicals_formed": "C#CC[N]C(=O)NCN + [H]", "bond_dissociation_enthalpy_ev": 4.432}
{"bond": "N-H", "radicals_formed": "C#CCNC(=O)NC[NH] + [H]", "bond_dissociation_enthalpy_ev": 4.443}
{"bond": "N-H", "radicals_formed": "C#CCNC(=O)[N]CN + [H]", "bond_dissociation_enthalpy_ev": 4.467}
{"bond": "C-C", "radicals_formed": "[C]#C + [CH2]NC(=O)NCN", "bond_dissociation_enthalpy_ev": 5.052}
{"bond": "C-H", "radicals_formed": "[C]#CCNC(=O)NCN + [H]", "bond_dissociation_enthalpy_ev": 5.770}